## Conformers, calculated (gas phase, atoms numbered as in the SMILES, hydrogens last, machine-learned potential, ±0.004 eV)

### CC(C)/C(=C/C1CCC1)N1CNC[C@@H](/C=N\O)[C@H]2CCN[C@H]21

conformer	shape	ΔE (eV)
1	C1-C2-C4-C5 113°; C4-C5-C6-C7 -132°; C2-C4-N10-C11 -97°; C13-C14-C15-N16 -85°; C15-N16-O17-H45 -179°	0.000
2	C1-C2-C4-C5 112°; C4-C5-C6-C7 -154°; C2-C4-N10-C11 100°; C13-C14-C15-N16 -153°; C15-N16-O17-H45 177°	0.094
3	C1-C2-C4-C5 112°; C4-C5-C6-C7 156°; C2-C4-N10-C11 -62°; C13-C14-C15-N16 -151°; C15-N16-O17-H45 179°	0.102
4	C1-C2-C4-C5 107°; C4-C5-C6-C7 117°; C2-C4-N10-C11 130°; C13-C14-C15-N16 43°; C15-N16-O17-H45 -179°	0.168
5	C1-C2-C4-C5 -117°; C4-C5-C6-C7 108°; C2-C4-N10-C11 -99°; C13-C14-C15-N16 40°; C15-N16-O17-H45 -179°	0.202

### CS(=O)(=O)[C@@H]1CCSCNC1

conformer	shape	ΔE (eV)
1	C1-S2-C5-C6 65°	0.000
2	C1-S2-C5-C6 -173°	0.009
3	C1-S2-C5-C6 -67°	0.017
4	C1-S2-C5-C6 -68°	0.043
5	C1-S2-C5-C6 -167°	0.054

### O/N=C\[C@@H](CCc1ncccn1)Cc1ccccc1

conformer	shape	ΔE (eV)
1	H20-O1-N2-C3 -178°; N2-C3-C4-C5 156°; C3-C4-C5-C6 -173°; C4-C5-C6-C7 58°; C5-C6-C7-N8 -107°	0.000
2	H20-O1-N2-C3 -177°; N2-C3-C4-C5 156°; C3-C4-C5-C6 -171°; C4-C5-C6-C7 -178°; C5-C6-C7-N8 89°	0.007
3	H20-O1-N2-C3 -177°; N2-C3-C4-C5 155°; C3-C4-C5-C6 -65°; C4-C5-C6-C7 -62°; C5-C6-C7-N8 129°	0.011
4	H20-O1-N2-C3 177°; N2-C3-C4-C5 102°; C3-C4-C5-C6 -64°; C4-C5-C6-C7 -177°; C5-C6-C7-N8 -103°	0.029
5	H20-O1-N2-C3 179°; N2-C3-C4-C5 90°; C3-C4-C5-C6 -179°; C4-C5-C6-C7 56°; C5-C6-C7-N8 72°	0.034

### CS(=O)(=O)[C@H]1C[C@@H](NCc2cn[nH]n2)C1

conformer	shape	ΔE (eV)
1	C1-S2-C5-C6 -170°; C6-C7-N8-C9 171°; C7-N8-C9-C10 71°; N8-C9-C10-C11 53°	0.000
2	C1-S2-C5-C6 70°; C6-C7-N8-C9 173°; C7-N8-C9-C10 72°; N8-C9-C10-C11 52°	0.000
3	C1-S2-C5-C6 -169°; C6-C7-N8-C9 -178°; C7-N8-C9-C10 -59°; N8-C9-C10-C11 -74°	0.007
4	C1-S2-C5-C6 67°; C6-C7-N8-C9 -66°; C7-N8-C9-C10 173°; N8-C9-C10-C11 93°	0.037
5	C1-S2-C5-C6 65°; C6-C7-N8-C9 -86°; C7-N8-C9-C10 70°; N8-C9-C10-C11 60°	0.046

### CS(=O)(=O)[C@H]1C[C@H](NCc2cn[nH]n2)C1

conformer	shape	ΔE (eV)
1	C1-S2-C5-C6 -173°; C6-C7-N8-C9 78°; C7-N8-C9-C10 -59°; N8-C9-C10-C11 115°	0.000
2	C1-S2-C5-C6 70°; C6-C7-N8-C9 83°; C7-N8-C9-C10 -180°; N8-C9-C10-C11 53°	0.027
3	C1-S2-C5-C6 -173°; C6-C7-N8-C9 69°; C7-N8-C9-C10 -173°; N8-C9-C10-C11 -103°	0.031
4	C1-S2-C5-C6 -173°; C6-C7-N8-C9 81°; C7-N8-C9-C10 175°; N8-C9-C10-C11 116°	0.031
5	C1-S2-C5-C6 70°; C6-C7-N8-C9 -179°; C7-N8-C9-C10 -173°; N8-C9-C10-C11 -123°	0.032

### CO/C(COC(C)=O)=N/CCC(=O)O

conformer	shape	ΔE (eV)
1	C1-O2-C3-C4 179°; O2-C3-C4-O5 -23°; C3-C4-O5-C6 -68°; C4-O5-C6-C7 176°; C3-N9-C10-C11 119°	0.000
2	C1-O2-C3-C4 177°; O2-C3-C4-O5 -18°; C3-C4-O5-C6 -68°; C4-O5-C6-C7 176°; C3-N9-C10-C11 159°; hydrogen bond O14-H···N9 1.78 Å	0.045
3	C1-O2-C3-C4 180°; O2-C3-C4-O5 18°; C3-C4-O5-C6 69°; C4-O5-C6-C7 -176°; C3-N9-C10-C11 -160°	0.050
4	C1-O2-C3-C4 178°; O2-C3-C4-O5 139°; C3-C4-O5-C6 -70°; C4-O5-C6-C7 -178°; C3-N9-C10-C11 108°	0.065
5	C1-O2-C3-C4 -180°; O2-C3-C4-O5 116°; C3-C4-O5-C6 176°; C4-O5-C6-C7 -180°; C3-N9-C10-C11 114°; hydrogen bond O14-H···N9 1.79 Å	0.066